**Effects of one substituent (calculated, gas phase, 298.15 K, ±2 kJ/mol)**

Bond dissociation enthalpy

| substituent | molecule | product | bond dissociation enthalpy (kJ/mol) |
| --- | --- | --- | --- |
| H | COC(=O)OCC=O | COC(=O)O[CH]C=O + [H] | 370 |
| propynyl | CC#CCOC(=O)OCC=O | CC#CCOC(=O)O[CH]C=O + [H] | 370 |
| tert-butyl | CC(C)(C)COC(=O)OCC=O | CC(C)(C)COC(=O)O[CH]C=O + [H] | 374 |
| oxiranyl | O=CCOC(=O)OCC1CO1 | O=C[CH]OC(=O)OCC1CO1 + [H] | 375 |
| acetamido | CC(=O)NCOC(=O)OCC=O | CC(=O)NCOC(=O)O[CH]C=O + [H] | 387 |

| substituent | molecule | product | bond dissociation enthalpy (kJ/mol) |
| --- | --- | --- | --- |
| acetamido | CC(=O)NCC#CCN(C)C | [CH2]NC(C)=O + [C]#CCN(C)C | 483 |
| bromo | CN(C)CC#CCBr | [C]#CCN(C)C + [CH2]Br | 507 |
| cyclopropyl | CN(C)CC#CCC1CC1 | [C]#CCN(C)C + [CH2]C1CC1 | 508 |
| isopropyl | CC(C)CC#CCN(C)C | [CH2]C(C)C + [C]#CCN(C)C | 522 |
| tert-butyl | CN(C)CC#CCC(C)(C)C | [C]#CCN(C)C + [CH2]C(C)(C)C | 525 |

Deprotonation enthalpy

| substituent | molecule | product | deprotonation enthalpy (kJ/mol) |
| --- | --- | --- | --- |
| trifluoromethoxy | N#CCNC(=S)NOC(F)(F)F | N#CCNC(=S)[N-]OC(F)(F)F | 1333 |
| 4-cyanophenyl | N#CCNC(=S)Nc1ccc(C#N)cc1 | N#CCNC(=S)[N-]c1ccc(C#N)cc1 | 1335 |
| chloro | N#CCNC(=S)NCl | N#CCNC(=S)[N-]Cl | 1351 |
| hydroxy | N#CCNC(=S)NO | N#CCNC(=S)[N-]O | 1353 |
| H | N#CCNC(N)=S | N#CCNC([NH-])=S | 1404 |